## Vibrations, calculated (gas phase, harmonic)

### C[C@@H](CC#CN(C)C)N(C)[C@@H]1C[C@H](CO)[C@@]2(C)CNC[C@H]2N1, C17H32N4O

Harmonic vibrations (cm^-1): 19, 32, 62, 66, 75, 86, 104, 122, 132, 154, 166, 179, 200, 215, 220, 222, 235, 252, 258, 272, 287, 298, 300, 302, 322, 344, 354, 363, 395, 418, 421, 444, 456, 482, 488, 514, 530, 569, 574, 609, 619, 653, 677, 711, 715, 791, 814, 818, 886, 888, 896, 907, 926, 936, 947, 960, 970, 1000, 1009, 1028, 1039, 1064, 1067, 1073, 1104, 1107, 1114, 1123, 1125, 1132, 1142, 1144, 1156, 1160, 1176, 1188, 1201, 1209, 1221, 1235, 1241, 1241, 1257, 1266, 1278, 1295, 1313, 1320, 1325, 1336, 1345, 1354, 1357, 1374, 1384, 1390, 1394, 1395, 1403, 1409, 1412, 1435, 1443, 1450, 1452, 1467, 1468, 1471, 1491, 1494, 1496, 1498, 1498, 1503, 1504, 1505, 1507, 1509, 1514, 1519, 1522, 1524, 1532, 2317, 2933, 2950, 2958, 2982, 3006, 3008, 3012, 3016, 3027, 3033, 3036, 3040, 3041, 3080, 3083, 3091, 3093, 3095, 3098, 3099, 3106, 3109, 3110, 3115, 3116, 3135, 3143, 3144, 3153, 3536, 3573, 3647
Zero-point energy: 13.281 eV
Entropy at 298.15 K (vibrations below 60 cm^-1 counted as 60): 666.0 J/(mol K)
Rotational constants (GHz): 0.317, 0.235, 0.163

### C[C@@H](CC#Cc1ccccc1)[C@@H]1CCCC[C@H]2CNCC[C@]21N, C21H30N2

Harmonic vibrations (cm^-1): 6, 14, 26, 58, 76, 92, 127, 140, 143, 148, 182, 194, 228, 245, 264, 277, 294, 300, 306, 320, 337, 343, 383, 396, 402, 408, 417, 460, 474, 498, 500, 516, 534, 545, 571, 620, 631, 690, 702, 732, 753, 768, 788, 812, 832, 838, 858, 860, 866, 884, 899, 917, 927, 932, 944, 961, 975, 989, 998, 1002, 1004, 1015, 1019, 1022, 1042, 1052, 1064, 1076, 1094, 1096, 1118, 1125, 1131, 1138, 1154, 1168, 1172, 1190, 1196, 1211, 1231, 1251, 1255, 1268, 1269, 1280, 1296, 1301, 1306, 1311, 1322, 1325, 1342, 1351, 1352, 1354, 1365, 1382, 1385, 1391, 1393, 1398, 1404, 1409, 1414, 1422, 1473, 1473, 1476, 1489, 1490, 1490, 1494, 1501, 1503, 1504, 1508, 1512, 1530, 1619, 1649, 1657, 2294, 2994, 3007, 3011, 3014, 3018, 3022, 3022, 3023, 3031, 3032, 3046, 3058, 3060, 3070, 3072, 3077, 3078, 3086, 3091, 3099, 3114, 3123, 3181, 3188, 3198, 3204, 3210, 3482, 3497, 3574
Zero-point energy: 12.932 eV
Entropy at 298.15 K (vibrations below 60 cm^-1 counted as 60): 632.7 J/(mol K)
Rotational constants (GHz): 0.565, 0.098, 0.088

### C[C@@](CC#N)(CC(F)F)c1cnc(NO)c(Br)c1, C11H12BrF2N3O

Harmonic vibrations (cm^-1): 22, 33, 45, 61, 86, 106, 140, 149, 163, 166, 182, 241, 269, 285, 308, 308, 336, 360, 362, 375, 396, 430, 467, 473, 495, 517, 560, 580, 590, 630, 664, 682, 769, 796, 856, 903, 909, 915, 934, 954, 973, 996, 1034, 1053, 1087, 1098, 1137, 1154, 1166, 1187, 1221, 1261, 1281, 1294, 1326, 1345, 1353, 1369, 1390, 1408, 1422, 1435, 1447, 1470, 1487, 1504, 1509, 1519, 1567, 1591, 1650, 2296, 3046, 3053, 3055, 3100, 3105, 3112, 3117, 3150, 3209, 3210, 3558, 3583
Zero-point energy: 6.128 eV
Entropy at 298.15 K (vibrations below 60 cm^-1 counted as 60): 572.2 J/(mol K)
Rotational constants (GHz): 0.416, 0.203, 0.186

### C[C@@](CC#N)(CNO)c1cccnc1Br, C10H12BrN3O

Harmonic vibrations (cm^-1): 30, 49, 60, 90, 96, 104, 168, 188, 212, 272, 297, 301, 309, 334, 347, 371, 382, 398, 416, 472, 494, 532, 566, 654, 666, 761, 766, 819, 872, 900, 934, 945, 966, 970, 996, 1004, 1049, 1060, 1080, 1112, 1144, 1164, 1179, 1189, 1208, 1256, 1268, 1287, 1328, 1342, 1373, 1391, 1416, 1431, 1476, 1480, 1497, 1513, 1520, 1532, 1600, 1624, 2296, 3045, 3057, 3063, 3101, 3120, 3126, 3140, 3191, 3214, 3239, 3468, 3838
Zero-point energy: 5.775 eV
Entropy at 298.15 K (vibrations below 60 cm^-1 counted as 60): 518.6 J/(mol K)
Rotational constants (GHz): 0.450, 0.440, 0.370